Conformers (computed, gas phase, atoms numbered as in the SMILES, hydrogens last, from a machine-learned potential, ±0.4 kJ/mol)

O=C(O)[C@@H]1C(=O)OC[C@H]1C(F)F:

| conformer | shape | ΔE (kJ/mol) |
| --- | --- | --- |
| 1 | O1-C2-O3-H13 -172°; O1-C2-C4-C5 149°; C8-C9-C10-F11 -56°; hydrogen bond O3-H···O6 1.84 Å | 0.0 |
| 2 | O1-C2-O3-H13 -3°; O1-C2-C4-C5 100°; C8-C9-C10-F11 61° | 10.3 |
| 3 | O1-C2-O3-H13 -2°; O1-C2-C4-C5 85°; C8-C9-C10-F11 58° | 12.6 |
| 4 | O1-C2-O3-H13 -171°; O1-C2-C4-C5 134°; C8-C9-C10-F11 -67°; hydrogen bond O3-H···O6 2.00 Å | 13.5 |

O=C(O)[C@@H]1C(=O)OC[C@@H]1O:

| conformer | shape | ΔE (kJ/mol) |
| --- | --- | --- |
| 1 | O1-C2-O3-H11 -170°; O1-C2-C4-C5 148°; C8-C9-O10-H16 -172°; hydrogen bond O3-H···O6 1.82 Å; hydrogen bond O10-H···O1 2.12 Å | 0.0 |
| 2 | O1-C2-O3-H11 -4°; O1-C2-C4-C5 100°; C8-C9-O10-H16 -154°; hydrogen bond O10-H···O1 1.92 Å | 11.5 |
| 3 | O1-C2-O3-H11 -2°; O1-C2-C4-C5 90°; C8-C9-O10-H16 -63°; hydrogen bond O10-H···O1 2.06 Å | 15.9 |
| 4 | O1-C2-O3-H11 -170°; O1-C2-C4-C5 129°; C8-C9-O10-H16 -84°; hydrogen bond O3-H···O6 2.04 Å; hydrogen bond O10-H···O1 1.88 Å | 17.4 |